Reaction enthalpies from bond strengths (computed, gas phase, 298.15 K, bond dissociation enthalpies in kcal/mol, machine-learned potential, ±0.5 kcal/mol)

CCN(N)c1cnco1 + C -> CCC + NNc1cnco1
Broken: C-N in CCN(N)c1cnco1 56.0, C-H in C 104.7
Formed: C-C in CCC 89.0, N-H in NNc1cnco1 70.5
ΔH = 160.7 - 159.5 = 1.2 kcal/mol